## Geometry and vibrations of C=C/C=C/C=C/C=C/C1CCC1, C12H16 (calculated, isolated molecules, Å, at the energy minimum)

Vibrational wavenumbers, cm⁻¹: 29, 46, 71, 90, 115, 154, 184, 211, 233, 249, 288, 352, 410, 440, 445, 530, 585, 649, 656, 782, 802, 822, 868, 898, 913, 915, 938, 941, 951, 960, 975, 992, 1012, 1036, 1038, 1094, 1146, 1162, 1174, 1204, 1206, 1226, 1252, 1256, 1257, 1265, 1283, 1288, 1312, 1321, 1323, 1325, 1334, 1397, 1458, 1481, 1491, 1516, 1618, 1664, 1669, 1694, 3052, 3055, 3061, 3069, 3116, 3119, 3120, 3134, 3136, 3138, 3141, 3143, 3147, 3149, 3157, 3244
Zero-point energy: 152.9 kcal/mol
Entropy at 298.15 K (vibrations below 60 cm^-1 counted as 60): 472.4 J/(mol K)
Rotational constants (GHz): 6.875, 0.197, 0.196

28
C=C/C=C/C=C/C=C/C1CCC1 C12H16
H -1.599 1.947 -2.358
H 0.321 2.368 -6.542
H -1.012 -0.191 2.023
C -0.078 -0.638 1.690
C -0.988 2.574 -4.898
H 1.600 -2.847 4.749
H 0.657 1.283 -4.319
C -0.112 -2.611 3.408
C 0.646 -1.469 2.681
H 1.270 -0.845 0.096
C 0.041 0.666 -1.769
H -0.029 -3.614 2.995
H -1.166 -2.356 3.520
C -0.676 1.495 -2.705
H -1.903 3.029 -4.534
H 1.909 -0.403 4.238
C 0.681 -2.267 4.687
H -1.308 0.871 -0.170
H 0.970 0.219 -2.111
C 0.339 -0.400 0.436
H 0.160 -2.321 5.640
C -0.378 0.425 -0.509
C 0.940 -0.872 4.082
H -1.155 3.446 -6.818
H 1.568 -1.859 2.245
C -0.265 1.735 -3.967
C -0.588 2.810 -6.155
H 0.154 -0.171 4.364